Electron affinities of radicals, computed (gas phase, 298.15 K, machine-learned potential, ±0.019 eV)

| radical | anion | electron affinity (eV) |
| --- | --- | --- |
| CC(C)[N]C(N)=S | CC(C)[N-]C(N)=S | 2.839 |
| CC(C)NC([NH])=S | CC(C)NC([NH-])=S | 2.752 |